A relaxed molecule, computed positions (Å). Atoms in the order of the SMILES, hydrogens last

{"atoms": ["C", "C", "C", "O", "C", "C", "O", "C", "C", "C", "C", "C", "O", "H", "H", "H", "H", "H", "H", "H", "H", "H", "H", "H", "H"],
 "positions": [[2.813, 1.769, -1.637], [2.42, 1.605, -0.17], [0.951, 1.764, 0.027], [0.503, 2.978, -0.255], [0.126, 0.76, 0.439], [-1.286, 0.992, 0.59], [-1.807, 2.092, 0.357], [-2.171, -0.135, 1.094], [-1.768, -1.487, 0.642], [-1.284, -2.584, 1.279], [-1.064, -3.576, 0.269], [-1.428, -3.001, -0.901], [-1.86, -1.728, -0.696], [3.89, 1.672, -1.754], [2.333, 1.009, -2.252], [2.512, 2.747, -2.007], [2.723, 0.629, 0.203], [2.922, 2.366, 0.43], [-0.478, 2.95, -0.099], [0.537, -0.215, 0.646], [-3.192, 0.098, 0.792], [-2.136, -0.112, 2.185], [-1.112, -2.674, 2.338], [-0.694, -4.577, 0.398], [-1.449, -3.345, -1.919]]}

Bonds of each atom but hydrogen, with their lengths:
C1: C2 1.528, H14 1.088, H15 1.089, H16 1.088
C2: C1 1.528, C3 1.491, H17 1.088, H18 1.091
C3: C2 1.491, O4 1.324, C5 1.363
O4: C3 1.324, H19 0.994
C5: C3 1.363, C6 1.439, H20 1.078
C6: C5 1.439, O7 1.239, C8 1.519
O7: C6 1.239
C8: C6 1.519, C9 1.481, H21 1.090, H22 1.092
C9: C8 1.481, C10 1.358, O13 1.363
C10: C9 1.358, C11 1.433, H23 1.077
C11: C10 1.433, C12 1.354, H24 1.075
C12: C11 1.354, O13 1.360, H25 1.075
O13: C9 1.363, C12 1.360

Double bonds: C3=C5, C6=O7
Aromatic bonds: C9:C10, C9:O13, C10:C11, C11:C12, C12:O13

SMILES: CC/C(O)=C/C(=O)Cc1ccco1